Effects of one substituent, computed (gas phase, 298.15 K, ±2 kJ/mol)

Bond dissociation enthalpy:

substituent: molecule | product | bond dissociation enthalpy (kJ/mol)
- mercapto: O=C(O)c1cnc(S)cn1 | O=C(O)c1cnc(S)[c]n1 + [H] | 456
- carboxy: O=C(O)c1cnc(C(=O)O)cn1 | O=C(O)c1[c]nc(C(=O)O)cn1 + [H] | 468
- isopropyl: CC(C)c1cnc(C(=O)O)cn1 | CC(C)c1[c]nc(C(=O)O)cn1 + [H] | 455
- formyl: O=Cc1cnc(C(=O)O)cn1 | O=Cc1[c]nc(C(=O)O)cn1 + [H] | 464
- methoxy: COc1cnc(C(=O)O)cn1 | COc1[c]nc(C(=O)O)cn1 + [H] | 458
- methylthio: CSc1cnc(C(=O)O)cn1 | CSc1[c]nc(C(=O)O)cn1 + [H] | 455
- methylsulfonyl: CS(=O)(=O)c1cnc(C(=O)O)cn1 | CS(=O)(=O)c1[c]nc(C(=O)O)cn1 + [H] | 468
- carbamoyl: NC(=O)c1cnc(C(=O)O)cn1 | NC(=O)c1[c]nc(C(=O)O)cn1 + [H] | 467
- methyl: Cc1cnc(C(=O)O)cn1 | Cc1[c]nc(C(=O)O)cn1 + [H] | 455
- benzyl: O=C(O)c1cnc(Cc2ccccc2)cn1 | O=C(O)c1cnc(Cc2ccccc2)[c]n1 + [H] | 455
- dimethylamino: CN(C)c1cnc(C(=O)O)cn1 | CN(C)c1[c]nc(C(=O)O)cn1 + [H] | 441
- trifluoromethyl: O=C(O)c1cnc(C(F)(F)F)cn1 | O=C(O)c1cnc(C(F)(F)F)[c]n1 + [H] | 462
- acetoxy: CC(=O)Oc1cnc(C(=O)O)cn1 | CC(=O)Oc1[c]nc(C(=O)O)cn1 + [H] | 459
- cyclopropyl: O=C(O)c1cnc(C2CC2)cn1 | O=C(O)c1cnc(C2CC2)[c]n1 + [H] | 455
- aminomethyl: NCc1cnc(C(=O)O)cn1 | NCc1[c]nc(C(=O)O)cn1 + [H] | 456
- tert-butyl: CC(C)(C)c1cnc(C(=O)O)cn1 | CC(C)(C)c1[c]nc(C(=O)O)cn1 + [H] | 451
- bromo: O=C(O)c1cnc(Br)cn1 | O=C(O)c1cnc(Br)[c]n1 + [H] | 462
- hydroxymethyl: O=C(O)c1cnc(CO)cn1 | O=C(O)c1cnc(CO)[c]n1 + [H] | 455
- amino: Nc1cnc(C(=O)O)cn1 | Nc1[c]nc(C(=O)O)cn1 + [H] | 449
- cyano: N#Cc1cnc(C(=O)O)cn1 | N#Cc1[c]nc(C(=O)O)cn1 + [H] | 462
- ethynyl: C#Cc1cnc(C(=O)O)cn1 | C#Cc1[c]nc(C(=O)O)cn1 + [H] | 460
- phenyl: O=C(O)c1cnc(-c2ccccc2)cn1 | O=C(O)c1cnc(-c2ccccc2)[c]n1 + [H] | 448
- vinyl: C=Cc1cnc(C(=O)O)cn1 | C=Cc1[c]nc(C(=O)O)cn1 + [H] | 453
- methoxycarbonyl: COC(=O)c1cnc(C(=O)O)cn1 | COC(=O)c1[c]nc(C(=O)O)cn1 + [H] | 464
- nitro: O=C(O)c1cnc([N+](=O)[O-])cn1 | O=C(O)c1cnc([N+](=O)[O-])[c]n1 + [H] | 466
- fluoro: O=C(O)c1cnc(F)cn1 | O=C(O)c1cnc(F)[c]n1 + [H] | 461
- H: O=C(O)c1cnccn1 | O=C(O)c1cnc[c]n1 + [H] | 457
- acetyl: CC(=O)c1cnc(C(=O)O)cn1 | CC(=O)c1[c]nc(C(=O)O)cn1 + [H] | 464
- acetamido: CC(=O)Nc1cnc(C(=O)O)cn1 | CC(=O)Nc1[c]nc(C(=O)O)cn1 + [H] | 462
- chloro: O=C(O)c1cnc(Cl)cn1 | O=C(O)c1cnc(Cl)[c]n1 + [H] | 462
- ethyl: CCc1cnc(C(=O)O)cn1 | CCc1[c]nc(C(=O)O)cn1 + [H] | 455
- hydroxy: O=C(O)c1cnc(O)cn1 | O=C(O)c1cnc(O)[c]n1 + [H] | 459

Hydrolysis of the C(=O)-N bond with O:

substituent: molecule | product | reaction enthalpy (kJ/mol)
- dimethylphosphino: CP(C)C(N)C(=O)NCC1CCC1 | CP(C)C(N)C(=O)O + NCC1CCC1 | 39
- 4-aminophenyl: Nc1ccc(C(N)C(=O)NCC2CCC2)cc1 | NCC1CCC1 + Nc1ccc(C(N)C(=O)O)cc1 | 39
- cyano: N#CC(N)C(=O)NCC1CCC1 | N#CC(N)C(=O)O + NCC1CCC1 | 44
- propynyl: CC#CC(N)C(=O)NCC1CCC1 | CC#CC(N)C(=O)O + NCC1CCC1 | 40
- phenoxy: NC(Oc1ccccc1)C(=O)NCC1CCC1 | NC(Oc1ccccc1)C(=O)O + NCC1CCC1 | 48
- H: NCC(=O)NCC1CCC1 | NCC(=O)O + NCC1CCC1 | 34

Proton affinity:

substituent: molecule | product | proton affinity (kJ/mol)
- amino: N#CC(N)(N)CB(O)O | [NH+]#CC(N)(N)CB(O)O | 813
- H: N#CC(N)CB(O)O | [NH+]#CC(N)CB(O)O | 820
- phenyl: N#CC(N)(CB(O)O)c1ccccc1 | [NH+]#CC(N)(CB(O)O)c1ccccc1 | 832
- aminomethyl: N#CC(N)(CN)CB(O)O | [NH+]#CC(N)(CN)CB(O)O | 836
- formyl: N#CC(N)(C=O)CB(O)O | [NH+]#CC(N)(C=O)CB(O)O | 800
- 4-cyanophenyl: N#Cc1ccc(C(N)(C#N)CB(O)O)cc1 | N#Cc1ccc(C(N)(C#[NH+])CB(O)O)cc1 | 807
- 2-oxopropyl: CC(=O)CC(N)(C#N)CB(O)O | CC(=O)CC(N)(C#[NH+])CB(O)O | 833